## Tautomeric equilibria (calculated, isolated molecules, 298.15 K, ±1.5 to 4 kJ/mol)

| tautomer A | tautomer B | ΔH (A to B) (kJ/mol) | ΔG (A to B) (kJ/mol) | B at equilibrium (%) |
| --- | --- | --- | --- | --- |
| CC(=O)c1cccc(C=CCBr)c1 | C=C(O)c1cccc(C=CCBr)c1 | 51.2 | 52.8 | <1 |
| CC(=O)NCC(C)(C)c1cnccc1[Si](C)(C)C | CC(O)=NCC(C)(C)c1cnccc1[Si](C)(C)C | 61.9 | 61.9 | <1 |
| CC(=O)NCC(C)(C)c1cnccc1[Si](C)(C)C | C=C(O)NCC(C)(C)c1cnccc1[Si](C)(C)C | 107.0 | 109.7 | <1 |
| NCc1cc(N)n[nH]1 | NCC1=NN=C(N)C1 | 59.4 | 58.3 | <1 |
| NCc1cc(N)n[nH]1 | N=C1CC(CN)=NN1 | 59.5 | 58.6 | <1 |
| NCc1cc(N)n[nH]1 | N=c1cc(CN)[nH][nH]1 | 85.6 | 87.2 | <1 |
| NCc1cc(N)n[nH]1 | NCc1cc(N)[nH]n1 | 14.2 | 11.5 | <1 |
| CSC(=O)CCC(=O)B(O)O | CSC(=O)CC=C(O)B(O)O | 5.5 | 6.4 | 7 |
| CSC(=O)CCC(=O)B(O)O | CSC(O)=CC=C(O)B(O)O | 80.7 | 78.3 | <1 |
| CSC(=O)CCC(=O)B(O)O | CSC(O)=CCC(=O)B(O)O | 76.7 | 77.9 | <1 |
| Cc1nc(C2CC2)co1 | C=C1NC(C2CC2)=CO1 | 101.2 | 102.7 | <1 |
| O=CCCCCCF | OC=CCCCCF | 36.7 | 39.7 | <1 |
| C#CCOC(=O)C(O)F | C#CCOC(O)=C(O)F | 134.4 | 131.6 | <1 |
| C#CCOC(=O)C(O)F | C#CCOC(O)C(=O)F | 23.6 | 23.1 | <1 |
| C=C(C)CC(C=O)c1ccncc1 | C=C(C)CC(=CO)c1ccncc1 | 16.6 | 18.9 | <1 |
| C=C(C)CC(C=O)c1ccncc1 | C=C(C)CC(C=O)=C1C=CNC=C1 | 41.7 | 43.5 | <1 |
| COC(=O)c1cc(NC(C)=O)on1 | C=C(O)N=C1CC(C(=O)OC)=NO1 | 136.6 | 140.3 | <1 |
| COC(=O)c1cc(NC(C)=O)on1 | COC(=O)C1=NOC(=NC(C)=O)C1 | 63.5 | 65.6 | <1 |
| COC(=O)c1cc(NC(C)=O)on1 | C=C(O)N=c1cc(C(=O)OC)[nH]o1 | 159.5 | 163.0 | <1 |
| COC(=O)c1cc(NC(C)=O)on1 | COC(=O)c1cc(=NC(C)=O)o[nH]1 | 82.2 | 83.8 | <1 |
| CSc1ccc(C#CC2(C(N)=O)CCC2(Cl)C=CS(C)(=O)=O)cc1 | CSc1ccc(C#CC2(C(=N)O)CCC2(Cl)C=CS(C)(=O)=O)cc1 | 63.7 | 64.4 | <1 |